Computed bond dissociation enthalpy by substituent (isolated molecules, 298.15 K, ±2 kJ/mol):

substituent: molecule | product | bond dissociation enthalpy (kJ/mol)
isopropyl: CC(C)COC(=O)C(N)C(N)=O | CC(C)COC(=O)[C](N)C(N)=O + [H] | 299
acetoxy: CC(=O)OCOC(=O)C(N)C(N)=O | CC(=O)OCOC(=O)[C](N)C(N)=O + [H] | 301
dimethylamino: CN(C)COC(=O)C(N)C(N)=O | CN(C)COC(=O)[C](N)C(N)=O + [H] | 304
amino: NCOC(=O)C(N)C(N)=O | NCOC(=O)[C](N)C(N)=O + [H] | 314
mercapto: NC(=O)C(N)C(=O)OCS | N[C](C(N)=O)C(=O)OCS + [H] | 349

cyclopropyl: COC(=O)N1CC(C2CC2)CC1=O | COC(=O)N1CC(C2CC2)[CH]C1=O + [H] | 397
benzyl: COC(=O)N1CC(Cc2ccccc2)CC1=O | COC(=O)N1CC(Cc2ccccc2)[CH]C1=O + [H] | 397
hydroxymethyl: COC(=O)N1CC(CO)CC1=O | COC(=O)N1CC(CO)[CH]C1=O + [H] | 398
amino: COC(=O)N1CC(N)CC1=O | COC(=O)N1CC(N)[CH]C1=O + [H] | 401
ethyl: CCC1CC(=O)N(C(=O)OC)C1 | CCC1[CH]C(=O)N(C(=O)OC)C1 + [H] | 404

aminomethyl: CC(C)(C)CNS(=O)(=O)c1cccc(CN)c1 | CC(C)(C)C[NH] + NCc1cccc([S](=O)=O)c1 | 311
H: CC(C)(C)CNS(=O)(=O)c1ccccc1 | CC(C)(C)C[NH] + O=[S](=O)c1ccccc1 | 311
mercapto: CC(C)(C)CNS(=O)(=O)c1cccc(S)c1 | CC(C)(C)C[NH] + O=[S](=O)c1cccc(S)c1 | 312
carbamoyl: CC(C)(C)CNS(=O)(=O)c1cccc(C(N)=O)c1 | CC(C)(C)C[NH] + NC(=O)c1cccc([S](=O)=O)c1 | 313
nitro: CC(C)(C)CNS(=O)(=O)c1cccc([N+](=O)[O-])c1 | CC(C)(C)C[NH] + O=[N+]([O-])c1cccc([S](=O)=O)c1 | 316